Tautomers (computed, isolated molecules, 298.15 K, machine-learned potential, ±0.02 eV)

tautomer A: tautomer B, ΔH (A to B) (eV), ΔG (A to B) (eV)
- COC1CCC(OC(C)=O)CC1: C=C(O)OC1CCC(OC)CC1, 1.213, 1.244
- COC1CCC([N+](=O)[O-])CC1: COC1CCC(=[N+]([O-])O)CC1, 0.513, 0.508
- CS(=O)(=O)C1CCC(C=O)CC1: CS(=O)(=O)C1CCC(=CO)CC1, 0.346, 0.356